Distorted molecules, calculated positions (pm), displacements from the relaxed shape (pm), forces (nN, ±0.014) and work on the way back, half of force times distance (zJ). Atoms in the order of the SMILES, hydrogens last

# CN(C)[C@H]1CC[C@H]1CCl

23
positions, displacements, forces, work
C -1.1 129.8 180.2 -0.2 -3.3 2.9 0.515 2.636 -1.904 7
N 35.2 8.3 114.6 1.7 2.5 -1.6 -0.925 -1.720 -0.397 3
C 155.0 -44.7 172.7 -1.9 0.1 -1.3 -0.003 1.644 1.511 1
C 49.4 23.7 -31.1 1.7 1.7 -4.4 -2.885 -2.344 2.567 10
C 82.4 -104.2 -114.1 0.7 -2.5 -2.5 1.089 2.948 0.863 4
C -10.2 -48.0 -219.7 4.6 -0.6 -0.2 -3.591 -1.090 -1.165 8
C -88.7 38.7 -110.5 -7.2 -1.6 0.5 6.156 0.127 -1.816 23
C -199.9 -31.0 -45.7 0.8 -3.5 2.2 -2.239 4.062 -0.902 9
Cl -339.3 -29.7 -160.3 -0.1 -2.0 1.7 -0.211 -0.222 0.127 0
H 81.0 206.1 167.4 1.9 -1.6 2.6 -0.862 -0.398 0.163 0
H -16.4 120.1 286.0 2.0 1.0 2.1 -0.234 -0.684 0.708 0
H -92.1 171.9 133.9 -0.4 -1.1 1.5 0.578 -0.203 0.455 0
H 178.0 -139.3 134.9 -3.5 2.0 4.5 0.748 -2.178 -1.543 7
H 145.3 -60.7 280.2 1.3 -3.1 -1.1 -0.392 0.477 0.000 1
H 237.3 25.4 157.2 -4.2 1.7 -0.1 0.793 -0.024 -0.018 2
H 118.1 102.2 -49.8 0.2 -1.4 1.0 1.150 1.689 -1.062 2
H 188.0 -117.1 -135.1 2.2 -0.2 4.0 0.075 -0.203 -0.449 1
H 44.3 -191.0 -67.2 1.1 1.2 -2.3 -0.710 -1.369 0.759 2
H -78.6 -121.5 -269.9 0.9 -2.8 0.3 1.238 0.987 0.322 1
H 39.3 12.8 -295.2 2.2 0.0 -1.5 -0.083 0.075 0.213 0
H -107.3 140.8 -142.5 0.2 -1.4 -3.3 -0.803 -0.077 0.235 0
H -182.2 -128.7 -21.8 -1.7 2.5 1.3 0.893 -3.901 0.973 5
H -232.1 24.7 41.2 2.8 1.3 -0.5 -0.294 -0.233 0.361 1

Sum of the work: 85 zJ. Energy above the relaxed shape: 85 zJ

# O=C[C@H](CCCl)B(O)O

17
positions, displacements, forces, work
O -272.4 27.6 63.3 -11.1 5.3 6.1 8.415 -2.578 -3.608 65
C -162.5 -1.8 -6.4 3.1 -4.2 8.3 -9.983 3.928 2.168 15
C -24.7 19.4 37.0 -1.6 2.3 6.8 0.889 -2.944 -5.583 23
C 73.9 -11.2 -85.4 -3.4 -1.3 -3.7 2.300 1.707 7.381 19
C 90.3 101.4 -174.1 11.9 -0.8 9.3 -8.528 -4.163 -7.334 83
Cl 189.1 58.4 -311.3 -1.6 -8.2 6.1 1.418 0.496 -0.386 4
B -8.2 -65.3 161.4 -8.7 1.9 -2.6 11.837 -1.864 -1.380 51
O -86.7 -76.9 256.0 9.8 4.9 -1.2 -14.140 2.529 5.738 67
O 116.2 -126.6 194.0 -7.2 -5.3 9.9 -1.756 13.863 -28.446 171
H -184.5 -26.0 -111.1 -3.2 5.5 7.6 0.393 -0.711 0.185 2
H -13.5 121.1 52.0 0.2 0.0 -12.9 0.140 3.436 1.763 11
H 173.6 -25.0 -42.4 -3.4 -2.7 -2.3 -0.215 -0.596 0.542 -1
H 51.2 -100.6 -127.6 -1.4 3.2 4.1 -1.444 -3.875 -2.665 11
H 102.6 188.5 -130.0 -8.8 -7.2 8.6 2.971 6.455 3.190 23
H -14.9 119.3 -224.7 4.6 1.4 3.7 2.656 -0.313 1.187 -8
H -178.9 -27.5 230.1 0.1 13.0 1.3 4.243 -2.636 1.579 16
H 119.7 -161.5 263.7 -8.8 5.4 -4.7 0.804 -12.736 25.669 98

Sum of the work: 650 zJ. Energy above the relaxed shape: 610 zJ